Conformers (computed, gas phase, atoms numbered as in the SMILES, hydrogens last, ±0.1 kcal/mol)

CC(C)(C)c1cc(C(=O)Nc2ccc3c(c2)CCNC3)cnc1Cl

conformer	shape	ΔE (kcal/mol)
1	C1-C2-C5-C6 0°; C6-C7-C8-O9 -23°; C7-C8-N10-C11 180°; C8-N10-C11-C12 171°	0.00
2	C1-C2-C5-C6 0°; C6-C7-C8-O9 23°; C7-C8-N10-C11 -179°; C8-N10-C11-C12 -171°	0.01
3	C1-C2-C5-C6 -119°; C6-C7-C8-O9 22°; C7-C8-N10-C11 -179°; C8-N10-C11-C12 -176°	0.01
4	C1-C2-C5-C6 -119°; C6-C7-C8-O9 1°; C7-C8-N10-C11 -179°; C8-N10-C11-C12 -2°	0.50

N#CCc1cc(S)n[nH]1

conformer	shape	ΔE (kcal/mol)
1	C2-C3-C4-C5 178°; C5-C6-S7-H13 -178°	0.00
2	C2-C3-C4-C5 -178°; C5-C6-S7-H13 23°	0.92

CCOc1cc[nH]c1[C@H](C)c1ccc(C(C)C)c2c[nH]cc12

conformer	shape	ΔE (kcal/mol)
1	C1-C2-O3-C4 180°; C2-O3-C4-C5 -3°; N7-C8-C9-C10 160°; C8-C9-C11-C12 -129°; C13-C14-C15-C16 104°	0.00
2	C1-C2-O3-C4 -179°; C2-O3-C4-C5 -4°; N7-C8-C9-C10 157°; C8-C9-C11-C12 -126°; C13-C14-C15-C16 -119°	0.47
3	C1-C2-O3-C4 -180°; C2-O3-C4-C5 0°; N7-C8-C9-C10 162°; C8-C9-C11-C12 -127°; C13-C14-C15-C16 -118°	0.48
4	C1-C2-O3-C4 -179°; C2-O3-C4-C5 2°; N7-C8-C9-C10 37°; C8-C9-C11-C12 20°; C13-C14-C15-C16 20°	1.47
5	C1-C2-O3-C4 -79°; C2-O3-C4-C5 -2°; N7-C8-C9-C10 -168°; C8-C9-C11-C12 -121°; C13-C14-C15-C16 -116°	1.60

COC(=O)c1cnc(CN)cn1

conformer	shape	ΔE (kcal/mol)
1	C1-O2-C3-O4 0°; O2-C3-C5-C6 -180°; N7-C8-C9-N10 -52°; C8-C9-N10-H19 54°	0.00
2	C1-O2-C3-O4 0°; O2-C3-C5-C6 180°; N7-C8-C9-N10 106°; C8-C9-N10-H19 175°	0.89
3	C1-O2-C3-O4 0°; O2-C3-C5-C6 0°; N7-C8-C9-N10 -55°; C8-C9-N10-H19 54°	1.03
4	C1-O2-C3-O4 0°; O2-C3-C5-C6 1°; N7-C8-C9-N10 -165°; C8-C9-N10-H19 77°	1.37
5	C1-O2-C3-O4 1°; O2-C3-C5-C6 1°; N7-C8-C9-N10 49°; C8-C9-N10-H19 -54°	1.56

C[S@](=O)C[C@H](F)OC(F)(F)F

conformer	shape	ΔE (kcal/mol)
1	C1-S2-C4-C5 173°; S2-C4-C5-F6 -171°; C4-C5-O7-C8 -152°; C5-O7-C8-F9 -175°	0.00
2	C1-S2-C4-C5 72°; S2-C4-C5-F6 -80°; C4-C5-O7-C8 -152°; C5-O7-C8-F9 -175°	0.20